**Electron affinities of radicals (computed, isolated molecules, 298.15 K, machine-learned potential, ±0.6 kcal/mol)**

| radical | anion | electron affinity (kcal/mol) |
| --- | --- | --- |
| N#C[C]1CCC(C2CC2)C(C2CC2)C1 | N#C[C-]1CCC(C2CC2)C(C2CC2)C1 | 30.6 |
| NC(=O)[C]1CCC(CO)C(Cc2ccccc2)C1 | NC(=O)[C-]1CCC(CO)C(Cc2ccccc2)C1 | 34.2 |
| N#C[C]1CC(C(=O)O)CCC1O | N#C[C-]1CC(C(=O)O)CCC1O | 42.3 |
| NC(=O)[C]1CC(F)CCC1CO | NC(=O)[C-]1CC(F)CCC1CO | 42.8 |
| N#C[C]1CC(S)CCC1C(F)(F)F | N#C[C-]1CC(S)CCC1C(F)(F)F | 46.9 |
| N#CC1C[C](C(=O)O)CCC1O | N#CC1C[C-](C(=O)O)CCC1O | 49.9 |
| NC(=O)C1CCC(C[O])C(Cc2ccccc2)C1 | NC(=O)C1CCC(C[O-])C(Cc2ccccc2)C1 | 53.3 |
| FC(F)(F)C1CCC([S])C(Cc2ccccc2)C1 | FC(F)(F)C1CCC([S-])C(Cc2ccccc2)C1 | 59.1 |
| N#CC1CC([S])CCC1C(F)(F)F | N#CC1CC([S-])CCC1C(F)(F)F | 64.8 |
| N#CC1CC(C(=O)O)CCC1[O] | N#CC1CC(C(=O)O)CCC1[O-] | 65.1 |
| [NH]C(=O)C1CCC(CO)C(Cc2ccccc2)C1 | [NH-]C(=O)C1CCC(CO)C(Cc2ccccc2)C1 | 71.4 |
| [NH]C(=O)C1CC(F)CCC1CO | [NH-]C(=O)C1CC(F)CCC1CO | 80.0 |
| N#CC1CC(C([O])=O)CCC1O | N#CC1CC(C(=O)[O-])CCC1O | 90.7 |